Calculated positions (Å), relaxed positions (Å), forces (kJ/mol/Å, ±0.9) and work on the way back, half of force times distance (kJ/mol), distorted molecules. Atoms in the order of the SMILES, hydrogens last

# Br[C@H]1CCCO1

{"atoms": ["Br", "C", "C", "C", "C", "O", "H", "H", "H", "H", "H", "H", "H"],
 "positions": [[0.694, -1.287, -2.161], [-0.286, -1.207, -0.427], [0.65, -0.674, 0.545], [0.498, 0.869, 0.415], [-0.895, 1.111, -0.267], [-1.353, -0.354, -0.455], [-0.616, -2.134, -0.314], [1.602, -1.03, 0.621], [0.171, -0.947, 1.638], [1.356, 1.103, -0.271], [0.599, 1.445, 1.362], [-0.862, 1.548, -1.235], [-1.56, 1.569, 0.462]],
 "relaxed_positions": [[0.706, -1.286, -2.142], [-0.303, -1.186, -0.408], [0.617, -0.646, 0.664], [0.521, 0.862, 0.418], [-0.853, 1.024, -0.251], [-1.348, -0.307, -0.497], [-0.68, -2.193, -0.281], [1.626, -1.039, 0.606], [0.183, -0.912, 1.63], [1.311, 1.185, -0.255], [0.596, 1.434, 1.339], [-0.786, 1.55, -1.201], [-1.589, 1.515, 0.381]],
 "forces": [[5.1, 0.2, -51.1], [58.5, 371.2, -119.0], [-332.7, 147.4, 492.6], [113.4, 26.3, -114.5], [119.4, -327.3, 157.1], [-47.2, 168.7, -25.2], [-129.9, -374.5, 49.2], [245.3, -80.6, -40.2], [89.0, 39.2, -231.1], [-89.4, 54.4, 53.4], [2.8, -61.5, -66.7], [-5.2, 45.3, -53.4], [-29.0, -8.8, -51.1]],
 "work": [[-0.5], [2.3], [36.9], [1.0], [18.0], [4.4], [16.0], [3.6], [2.1], [4.7], [1.1], [-1.1], [2.7]]}

Sum of the work: 91.3 kJ/mol. Energy above the relaxed shape: 94.6 kJ/mol

# OB(O)CC(=S)OCc1ccc(Cl)cc1

{"atoms": ["O", "B", "O", "C", "C", "S", "O", "C", "C", "C", "C", "C", "Cl", "C", "C", "H", "H", "H", "H", "H", "H", "H", "H", "H", "H"],
 "positions": [[-3.215, 1.065, -2.519], [-2.021, 0.444, -2.535], [-0.907, 1.009, -3.012], [-2.029, -1.094, -1.919], [-0.765, -1.369, -1.141], [0.723, -1.533, -1.815], [-1.057, -1.583, 0.095], [0.024, -1.736, 1.049], [0.784, -0.5, 1.359], [2.126, -0.435, 1.343], [2.804, 0.721, 1.676], [2.095, 1.867, 2.031], [2.909, 3.314, 2.402], [0.712, 1.829, 2.034], [0.009, 0.624, 1.728], [-3.148, 1.9, -2.967], [-0.136, 0.441, -2.93], [-2.887, -1.282, -1.324], [-2.036, -1.723, -2.828], [0.756, -2.536, 0.632], [-0.437, -2.169, 1.912], [2.696, -1.326, 1.022], [3.92, 0.777, 1.65], [0.129, 2.719, 2.315], [-1.06, 0.647, 1.756]],
 "relaxed_positions": [[-3.215, 1.037, -2.557], [-2.016, 0.398, -2.526], [-0.915, 1.012, -3.019], [-2.004, -1.083, -1.94], [-0.77, -1.408, -1.171], [0.727, -1.523, -1.836], [-1.044, -1.56, 0.12], [0.041, -1.773, 1.044], [0.757, -0.494, 1.365], [2.146, -0.435, 1.33], [2.816, 0.734, 1.668], [2.079, 1.854, 2.027], [2.904, 3.318, 2.44], [0.69, 1.822, 2.056], [0.036, 0.642, 1.731], [-3.142, 1.902, -2.968], [-0.129, 0.455, -2.942], [-2.886, -1.254, -1.327], [-2.046, -1.745, -2.807], [0.726, -2.511, 0.632], [-0.455, -2.178, 1.923], [2.71, -1.305, 1.022], [3.894, 0.785, 1.641], [0.138, 2.706, 2.336], [-1.046, 0.607, 1.753]],
 "forces": [[-24.1, 1.2, -7.2], [-7.5, -185.3, 103.5], [10.1, 55.2, -33.5], [146.3, 112.5, -127.6], [-67.1, -49.9, -194.2], [21.8, 30.2, -13.7], [19.3, 30.0, 220.0], [165.5, -235.5, -128.8], [-337.3, 85.4, 31.3], [220.1, -90.2, -44.2], [151.1, 68.3, 19.5], [-28.7, -87.9, -41.5], [31.3, 47.1, 15.7], [-169.6, -45.6, 17.4], [234.2, 130.7, 9.3], [-13.2, 60.7, -20.2], [17.0, -18.9, 3.1], [-71.3, -12.0, 46.5], [0.8, 10.3, 44.7], [-117.5, 122.1, 55.6], [-42.7, -0.7, 44.9], [-31.2, 60.4, 22.5], [-115.6, -17.3, 0.7], [43.4, -43.3, -18.1], [-35.3, -27.5, -5.4]],
 "work": [[0.1], [4.7], [0.2], [3.8], [4.1], [0.3], [3.2], [6.1], [4.9], [2.5], [1.3], [0.9], [0.3], [2.2], [4.4], [0.0], [-0.1], [-0.3], [0.4], [3.3], [0.6], [0.4], [1.4], [0.3], [0.3]]}

Sum of the work: 45.3 kJ/mol. Energy above the relaxed shape: 45.9 kJ/mol

# C=C[C@H](S)C[C@H](C=C)C(=O)O

{"atoms": ["C", "C", "C", "S", "C", "C", "C", "C", "C", "O", "O", "H", "H", "H", "H", "H", "H", "H", "H", "H", "H", "H", "H"],
 "positions": [[1.893, 1.756, 1.508], [0.556, 1.194, 1.686], [-0.561, 1.387, 0.616], [-1.932, 2.518, 0.95], [-1.097, -0.081, 0.285], [-0.136, -0.94, -0.263], [0.355, -0.653, -1.576], [1.745, -0.466, -1.812], [-0.825, -2.307, -0.259], [-0.511, -3.475, 0.45], [-1.682, -2.572, -1.254], [2.523, 1.809, 2.344], [2.123, 2.079, 0.634], [0.06, 0.931, 2.551], [0.003, 1.601, -0.355], [-1.174, 3.454, 1.259], [-1.975, 0.11, -0.556], [-1.606, -0.598, 1.138], [0.676, -1.092, 0.352], [-0.239, -0.473, -2.479], [2.504, -0.574, -0.984], [2.072, -0.102, -2.841], [-1.994, -3.546, -1.152]],
 "relaxed_positions": [[1.69, 1.719, 1.505], [0.429, 1.306, 1.633], [-0.566, 1.325, 0.519], [-1.965, 2.427, 0.928], [-1.169, -0.054, 0.257], [-0.114, -1.048, -0.255], [0.404, -0.656, -1.608], [1.692, -0.435, -1.865], [-0.72, -2.432, -0.286], [-0.413, -3.342, 0.437], [-1.69, -2.539, -1.219], [2.376, 1.691, 2.338], [2.061, 2.095, 0.561], [0.067, 0.934, 2.586], [-0.094, 1.693, -0.39], [-1.223, 3.507, 1.198], [-1.972, 0.029, -0.477], [-1.609, -0.433, 1.184], [0.712, -1.101, 0.453], [-0.335, -0.553, -2.394], [2.444, -0.537, -1.094], [2.024, -0.151, -2.854], [-2.024, -3.443, -1.159]],
 "forces": [[-690.9, -407.3, 522.1], [267.0, 393.9, -287.5], [238.5, -259.0, -161.6], [-117.8, -265.4, -58.5], [-554.4, 437.6, 23.0], [-37.0, -399.1, -94.4], [489.8, 149.5, -321.5], [-226.8, 11.3, 17.1], [156.3, -846.5, 168.2], [-115.7, 685.0, -267.8], [-82.1, -55.0, 25.6], [93.3, -11.1, 73.9], [156.5, 201.9, -517.2], [5.2, -78.5, 232.9], [-96.4, 43.9, 106.0], [173.1, 248.0, 79.5], [182.2, -59.6, 198.2], [33.0, 85.6, -31.3], [178.7, -17.8, 158.6], [-36.2, -21.8, 74.5], [-91.0, 11.4, -107.8], [-31.4, -72.4, 154.9], [106.1, 225.1, 13.1]],
 "work": [[76.9], [12.7], [15.3], [14.7], [25.5], [20.8], [16.9], [5.7], [58.8], [41.6], [-0.1], [-6.4], [15.6], [4.0], [4.8], [-0.1], [10.5], [6.3], [11.3], [5.8], [8.9], [1.5], [10.0]]}

Sum of the work: 361.0 kJ/mol. Energy above the relaxed shape: 385.3 kJ/mol

# COC(=O)/C=C/C=C\C=C\C1CCC1

{"atoms": ["C", "O", "C", "O", "C", "C", "C", "C", "C", "C", "C", "C", "C", "C", "H", "H", "H", "H", "H", "H", "H", "H", "H", "H", "H", "H", "H", "H", "H", "H"],
 "positions": [[-4.681, -1.096, 2.502], [-3.789, -1.116, 1.39], [-4.364, -1.525, 0.233], [-5.463, -1.953, 0.253], [-3.465, -1.527, -0.886], [-2.229, -1.056, -0.788], [-1.247, -1.082, -1.937], [-0.065, -0.591, -2.003], [0.65, -0.052, -0.865], [1.957, 0.476, -1.048], [2.618, 1.031, 0.092], [4.053, 0.605, 0.439], [4.546, 2.036, 0.844], [3.302, 2.445, -0.199], [-5.504, -0.387, 2.315], [-4.064, -0.691, 3.387], [-5.1, -2.051, 2.686], [-3.941, -1.983, -1.797], [-1.81, -0.682, 0.178], [-1.759, -1.522, -2.82], [0.586, -0.714, -3.025], [0.137, 0.083, 0.153], [2.431, 0.362, -1.958], [2.075, 1.055, 1.057], [4.185, -0.173, 1.263], [4.558, 0.09, -0.475], [5.538, 2.249, 0.363], [4.348, 2.248, 1.766], [2.832, 3.306, 0.207], [3.668, 2.554, -1.183]],
 "relaxed_positions": [[-4.698, -1.073, 2.504], [-3.817, -1.086, 1.378], [-4.371, -1.574, 0.251], [-5.511, -1.966, 0.193], [-3.446, -1.579, -0.893], [-2.187, -1.111, -0.843], [-1.3, -1.121, -1.983], [-0.035, -0.643, -1.992], [0.662, -0.033, -0.88], [1.917, 0.433, -0.979], [2.674, 1.073, 0.123], [4.085, 0.532, 0.474], [4.534, 1.985, 0.733], [3.344, 2.449, -0.134], [-5.54, -0.413, 2.32], [-4.101, -0.711, 3.335], [-5.07, -2.074, 2.705], [-3.864, -1.989, -1.804], [-1.83, -0.709, 0.095], [-1.695, -1.548, -2.897], [0.524, -0.711, -2.918], [0.15, 0.056, 0.07], [2.434, 0.346, -1.932], [2.062, 1.121, 1.025], [4.161, -0.19, 1.283], [4.567, 0.124, -0.415], [5.535, 2.274, 0.421], [4.392, 2.261, 1.777], [2.794, 3.338, 0.164], [3.632, 2.539, -1.181]],
 "forces": [[87.9, 205.9, 100.7], [33.3, 45.8, 8.9], [141.8, 4.1, 190.8], [-257.0, -73.7, -74.3], [-71.3, -45.8, -149.7], [294.0, 45.5, -29.8], [-588.3, -182.4, -18.5], [484.0, 52.1, -166.5], [229.8, 182.1, -4.9], [-510.2, -214.4, 255.6], [240.9, 218.0, 90.1], [157.3, -285.2, 74.2], [10.0, -231.0, -920.3], [83.6, -52.2, 338.5], [28.7, -28.5, 3.4], [-92.5, -84.7, -135.6], [-20.2, -89.4, 27.4], [86.8, 64.8, 79.9], [-86.7, -31.7, -84.6], [72.2, 29.5, 35.0], [-168.1, 42.9, 250.4], [86.9, -31.2, -165.8], [94.7, -5.4, -171.7], [-24.6, 8.8, -84.9], [-41.2, 70.1, -90.9], [-53.4, 134.3, 130.8], [-80.3, 18.5, 126.4], [-73.0, 145.3, 516.1], [-86.1, 80.9, -33.3], [21.0, 7.1, -97.6]],
 "work": [[1.7], [0.2], [1.1], [8.9], [1.0], [5.7], [19.6], [5.0], [3.1], [23.6], [12.7], [14.2], [56.9], [12.7], [-0.1], [6.1], [1.0], [2.9], [4.8], [0.6], [18.7], [7.9], [-2.0], [1.8], [-1.0], [6.0], [4.0], [2.2], [3.6], [-0.5]]}

Sum of the work: 222.3 kJ/mol. Energy above the relaxed shape: 225.7 kJ/mol

# N#CC[C@H]1C[C@H]1CCl

{"atoms": ["N", "C", "C", "C", "C", "C", "C", "Cl", "H", "H", "H", "H", "H", "H", "H", "H"],
 "positions": [[-3.491, -1.094, -0.871], [-2.471, -0.881, -0.294], [-1.22, -0.682, 0.429], [-0.066, -0.693, -0.53], [0.313, 0.51, -1.343], [1.215, 0.091, -0.219], [1.333, 0.964, 1.019], [1.525, -0.029, 2.456], [-1.119, -1.418, 1.234], [-1.284, 0.341, 0.947], [0.081, -1.615, -0.934], [-0.289, 1.419, -1.137], [0.64, 0.389, -2.339], [2.123, -0.384, -0.489], [2.225, 1.619, 0.96], [0.476, 1.576, 1.211]],
 "relaxed_positions": [[-3.46, -1.098, -0.86], [-2.481, -0.896, -0.279], [-1.226, -0.643, 0.432], [-0.048, -0.679, -0.513], [0.306, 0.53, -1.33], [1.212, 0.08, -0.21], [1.333, 0.935, 1.007], [1.559, -0.061, 2.484], [-1.112, -1.391, 1.217], [-1.31, 0.325, 0.925], [0.095, -1.635, -0.995], [-0.277, 1.424, -1.157], [0.633, 0.39, -2.348], [2.129, -0.417, -0.495], [2.197, 1.591, 0.947], [0.448, 1.542, 1.178]],
 "forces": [[298.9, 68.7, 161.2], [-324.5, -85.1, -151.0], [-14.6, 186.9, 84.5], [64.1, 221.1, 134.0], [-93.3, 87.4, 111.4], [-102.3, 43.7, 51.4], [79.7, 0.1, -91.6], [16.9, -45.7, 67.3], [0.6, 4.0, -28.0], [-0.6, -136.0, -64.7], [51.4, -222.2, -124.8], [42.4, -64.5, -32.8], [19.5, -9.9, -78.4], [62.2, -42.1, -16.9], [-54.4, -38.5, -4.4], [-45.9, 32.1, -17.4]],
 "work": [[5.4], [1.1], [3.8], [3.3], [1.9], [0.1], [0.5], [2.0], [0.3], [1.8], [6.4], [0.4], [0.3], [0.9], [1.3], [0.4]]}

Sum of the work: 30.0 kJ/mol. Energy above the relaxed shape: 30.3 kJ/mol